Geometry and vibrations of C[Si](C)(C)[C@]1(C(N)=O)CO[C@@H]2C[C@H](F)N[C@H]21, C10H19FN2O2Si, computed (gas phase, Å, at the energy minimum)

Vibrational wavenumbers, cm⁻¹: 32, 59, 72, 96, 103, 128, 148, 155, 164, 175, 183, 191, 201, 210, 244, 252, 293, 332, 364, 398, 404, 441, 481, 497, 585, 609, 634, 659, 669, 682, 697, 700, 710, 754, 759, 773, 797, 851, 860, 865, 871, 876, 906, 918, 963, 982, 1010, 1038, 1089, 1115, 1117, 1149, 1160, 1180, 1191, 1203, 1251, 1258, 1291, 1291, 1298, 1307, 1337, 1362, 1376, 1379, 1392, 1418, 1439, 1447, 1455, 1456, 1461, 1467, 1471, 1477, 1494, 1522, 1633, 1732, 2983, 3001, 3026, 3026, 3029, 3054, 3085, 3105, 3107, 3109, 3111, 3114, 3118, 3122, 3127, 3149, 3499, 3535, 3685
Zero-point energy: 183.0 kcal/mol
Entropy at 298.15 K (vibrations below 60 cm^-1 counted as 60): 563.4 J/(mol K)
Rotational constants (GHz): 0.699, 0.372, 0.342

35
C[Si](C)(C)[C@]1(C(N)=O)CO[C@@H]2C[C@H](F)N[C@H]21
H -0.1835 -1.8532 2.1388
C -0.6465 2.6078 1.9465
C 0.9705 2.0460 0.3045
H -2.2819 -1.7802 -1.5399
H 0.5605 -3.9123 -1.5411
H 2.1397 0.2532 -1.7508
O 0.0795 0.0904 -2.9723
N -1.1357 1.5819 1.0383
H 1.4635 -2.1187 1.5639
F -0.6479 2.1144 3.2575
Si -0.1089 -1.8560 -0.3551
C 0.8145 -2.8542 -1.6253
C 0.3031 -0.0067 -0.5951
H 0.5563 2.5726 -0.5650
C 1.8495 0.2068 -0.7033
H -1.9306 1.4726 -2.6232
C -0.3638 0.4375 -1.8882
H -2.2165 -3.1380 -0.4136
H -1.3130 3.4658 1.9646
H -2.5110 -1.5071 0.1863
C -1.9503 -2.0882 -0.5480
H 0.9770 3.9776 1.3652
O 2.1966 1.4472 -0.0256
H -1.7505 1.5770 -0.8869
C 0.4141 -2.3469 1.3713
H 1.4669 2.5762 2.3357
H 1.8941 -2.7604 -1.4995
N -1.5124 1.1481 -1.7696
H 0.5323 0.3627 1.4887
H 0.2852 -3.4236 1.4972
H -1.8213 1.0064 1.5110
H 0.5641 -2.5121 -2.6289
C 0.0791 0.8788 0.6331
H 2.4137 -0.5826 -0.2055
C 0.8133 2.9175 1.5345